# Computed geometry (isolated molecules, Å, at the energy minimum)

18
C7H8O3
C -1.1571 -0.0531 0.0807
C -0.0615 -1.3697 -1.8464
O -0.7515 -2.5376 -1.4061
H 1.3152 -3.0130 -1.3755
C 0.9277 2.4487 2.0166
O 0.4399 -0.3312 1.8283
C 0.5816 -2.3425 -0.9492
C 0.1528 1.9019 1.0785
H -0.2992 2.4914 0.2930
H 1.1310 3.5089 2.0308
H -1.9993 0.6364 0.0510
C -0.1260 0.4434 1.0847
H 1.3646 1.8278 2.7865
H 0.2059 -1.3476 -2.8949
H -1.4840 -1.0478 0.3679
H 0.6794 -2.1119 0.1046
O -0.3831 0.9561 -1.9455
C -0.5363 -0.0600 -1.3049

Structure: C=CC(=O)CC(=O)[C@H]1CO1

16
C6H7FO2
H 2.6433 2.0346 0.8378
O -0.0288 -0.9556 1.5250
H 1.9609 0.8635 2.0024
C 0.4082 -0.0302 -0.6247
H -2.4160 -1.5146 0.8739
C 1.8176 1.3566 1.0429
C -2.4112 -0.8295 -1.1242
F 0.6418 2.0838 1.0905
C -1.8604 -1.0474 0.0718
H -3.4330 -1.1143 -1.3257
C 1.7591 0.2972 -0.0363
O 2.7740 -0.2589 -0.3797
C -0.4681 -0.6970 0.4219
H -1.8612 -0.3669 -1.9315
H 0.5545 -0.7014 -1.4701
H -0.0807 0.8801 -0.9739

Structure: C=CC(=O)CC(=O)CF

23
C11H9ClO2
H 0.7747 -0.6941 1.6169
H -2.7917 2.7390 1.6776
H 2.3594 -0.0153 -1.6361
C 0.5793 -1.4517 -3.2551
O 0.3626 1.4179 -1.7230
C 1.7444 -0.2688 -0.7758
C -0.2064 0.8692 0.4978
C -1.7751 1.1903 2.7581
H 0.1585 -1.8718 -4.1570
C -0.7765 0.2272 2.7560
C 0.0108 0.0701 1.6214
C 0.6012 0.7372 -0.7454
Cl -2.7547 1.3926 4.1667
C 1.2675 -1.7134 -0.8783
C -2.0073 1.9976 1.6480
C -1.2214 1.8303 0.5213
H -0.6210 -0.3898 3.6280
H -1.3787 2.4388 -0.3575
O 1.3374 -2.4554 0.0826
H 0.4212 -3.2427 -2.1426
H 0.8561 -0.4073 -3.2762
C 0.7204 -2.2031 -2.1590
H 2.3395 -0.1966 0.1315

Structure: C=CC(=O)CC(=O)c1ccc(Cl)cc1

20
C9H8O2S
C 1.9834 -1.5686 -1.9669
H -2.7774 0.4806 2.9124
S -2.6986 0.9053 -0.6654
H 2.1900 -2.6866 -0.1842
H 2.1814 -2.4064 -2.6195
H 2.1469 1.0505 -0.9386
C -3.4287 0.7390 0.8655
H -0.3049 0.5213 2.0104
O -0.0668 1.0014 -2.0536
H -4.5023 0.7512 0.9532
O 1.7091 -0.8734 1.5205
C -1.1826 0.6331 1.3914
C -1.1272 0.7949 0.0249
C -2.5110 0.6008 1.8745
C 1.9890 -1.7261 -0.6399
H 1.7642 -0.6182 -2.4328
C 1.4129 0.7563 -0.1920
H 1.4695 1.4259 0.6634
C 0.0441 0.8645 -0.8493
C 1.7089 -0.6453 0.3261

Structure: C=CC(=O)CC(=O)c1cccs1

20
C6H9BO4
O 1.4730 0.1768 1.2444
H 1.8046 2.3922 -1.2864
C 1.3963 0.2294 -1.1404
H 2.4464 -0.0404 -1.0420
C -1.2646 -1.0931 0.8419
C 0.7864 0.2143 0.2417
H 0.8827 -0.5110 -1.7566
H -2.3432 -2.9225 2.0667
O -1.9631 -1.7737 0.1101
O -0.0778 -1.0655 3.1774
H -1.1780 0.4592 -0.6345
C -0.7248 0.2422 0.3291
C 0.4682 1.8529 -2.8055
O -1.7667 -2.6316 2.7799
H -0.0986 1.0709 -3.2939
H -0.9957 1.0145 1.0520
H 0.3877 2.8518 -3.2077
H 0.5138 -0.4480 2.7224
C 1.2447 1.5921 -1.7560
B -0.9914 -1.6104 2.3574

Structure: C=CCC(=O)CC(=O)B(O)O